Computed bond strengths of CS(=O)CC(N)(C#N)C1CCC1 (gas phase, 298.15 K, ±2 kJ/mol):

bond: radicals formed | bond dissociation enthalpy (kJ/mol)
- C-S: [CH3] + N#CC(N)(C[S]=O)C1CCC1 | 226.5
- C-S: C[S]=O + [CH2]C(N)(C#N)C1CCC1 | 226.8
- C-C: CS(=O)C[C](N)C#N + [CH]1CCC1 | 296.0
- C-C: [CH2]S(C)=O + N#C[C](N)C1CCC1 | 306.2
- C-N: CS(=O)C[C](C#N)C1CCC1 + [NH2] | 319.0
- C-H: CS(=O)CC(N)(C#N)C1[CH]CC1 + [H] | 416.2
- C-H: CS(=O)CC(N)(C#N)C1C[CH]C1 + [H] | 416.5
- C-H: CS(=O)[CH]C(N)(C#N)C1CCC1 + [H] | 417.0
- C-H: CS(=O)CC(N)(C#N)[C]1CCC1 + [H] | 417.3
- C-H: [CH2]S(=O)CC(N)(C#N)C1CCC1 + [H] | 425.1
- N-H: CS(=O)CC([NH])(C#N)C1CCC1 + [H] | 431.7
- C-C: CS(=O)C[C](N)C1CCC1 + [C]#N | 447.3